Proton affinities, calculated (isolated molecules, 298.15 K, machine-learned potential, ±0.5 kcal/mol)

CP(C)CC(=O)C(=O)O

| ion formed | atom | proton affinity (kcal/mol) |
| --- | --- | --- |
| C[PH+](C)CC(=O)C(=O)O | P | 220.2 |
| CP(C)CC(=[OH+])C(=O)O | O | 196.9 |
| CP(C)CC(=O)C(O)=[OH+] | O | 189.0 |
| CP(C)CC(=O)C(=O)[OH2+] | O | 171.4 |

N#CCC(=O)C(=O)O

| ion formed | atom | proton affinity (kcal/mol) |
| --- | --- | --- |
| [NH+]#CCC(=O)C(=O)O | N | 183.1 |
| N#CCC(=O)C(O)=[OH+] | O | 176.3 |
| N#CCC(=[OH+])C(=O)O | O | 168.9 |
| N#CCC(=O)C(=O)[OH2+] | O | 155.9 |

N#CCCC(=O)C(=O)O

| ion formed | atom | proton affinity (kcal/mol) |
| --- | --- | --- |
| [NH+]#CCCC(=O)C(=O)O | N | 189.1 |
| N#CCCC(=O)C(O)=[OH+] | O | 183.4 |
| N#CCCC(=[OH+])C(=O)O | O | 177.6 |
| N#CCCC(=O)C(=O)[OH2+] | O | 167.5 |

N#Cc1ccc(CC(=O)C(=O)O)cc1

| ion formed | atom | proton affinity (kcal/mol) |
| --- | --- | --- |
| [NH+]#Cc1ccc(CC(=O)C(=O)O)cc1 | N | 193.5 |
| N#Cc1ccc(CC(=[OH+])C(=O)O)cc1 | O | 183.6 |
| N#Cc1ccc(CC(=O)C(O)=[OH+])cc1 | O | 182.1 |
| N#Cc1ccc(CC(=O)C(=O)[OH2+])cc1 | O | 165.0 |